Computed positions (Å) and forces (meV/Å, ±9), distorted molecules. Atoms in the order of the SMILES, hydrogens last

**CC(=O)CC[SiH2]N(C)C**

Energy above the relaxed shape: 6861 meV

Positions:
C1 0.937 1.827 1.564
C2 0.604 0.470 1.957
O3 -0.331 0.009 2.433
C4 1.729 -0.494 0.918
C5 1.069 -1.789 0.253
Si6 0.180 -1.466 -1.132
N7 -1.052 -0.072 -1.098
C8 -2.171 -0.064 -0.339
C9 -1.161 0.872 -1.885
H10 0.672 2.148 0.484
H11 0.155 2.718 2.272
H12 2.202 2.228 1.885
H13 2.262 0.252 0.259
H14 2.523 -0.766 1.762
H15 1.953 -2.529 0.200
H16 0.459 -2.104 1.060
H17 -0.486 -2.647 -1.581
H18 1.094 -1.072 -2.172
H19 -1.926 -1.006 0.629
H20 -3.004 -0.537 -0.804
H21 -2.481 0.766 0.253
H22 -2.064 0.841 -2.598
H23 -1.389 1.886 -1.533
H24 -0.185 1.021 -2.625

Forces:
C1 524 7011 2661
C2 4939 -899 -6377
O3 -3361 -1550 2752
C4 579 609 2948
C5 5027 533 5268
Si6 -3689 2886 -4148
N7 4544 -8180 6003
C8 -1128 -6215 6120
C9 1288 9189 -11493
H10 736 -1159 1691
H11 2368 -2662 -1916
H12 -4021 -1533 -1207
H13 -810 -970 407
H14 -1411 144 -1888
H15 -1690 826 -455
H16 -807 -861 814
H17 -628 -838 -208
H18 352 413 -631
H19 -1000 2643 -2330
H20 -1090 18 -715
H21 295 1154 44
H22 710 -567 63
H23 601 286 991
H24 -2326 -277 1606

**O=C1OC[C@H](B(O)O)[C@@H]1[C@@H]1CO1**

Energy above the relaxed shape: 1009 meV

Positions:
O1 -2.395 0.747 1.785
C2 -1.269 0.588 1.445
O3 -0.214 1.039 2.141
C4 1.056 0.729 1.542
C5 0.691 -0.591 0.741
B6 1.828 -0.968 -0.370
O7 3.069 -1.038 -0.012
O8 1.589 -1.264 -1.649
C9 -0.771 -0.301 0.203
C10 -0.921 0.587 -0.962
C11 -2.130 0.483 -1.684
O12 -0.962 -0.146 -2.220
H13 1.734 0.519 2.362
H14 1.397 1.507 0.971
H15 0.691 -1.397 1.406
H16 3.252 -0.892 0.935
H17 0.735 -1.103 -2.044
H18 -1.396 -1.146 0.197
H19 -0.374 1.466 -1.086
H20 -3.019 -0.179 -1.350
H21 -2.454 1.384 -2.355

Forces:
O1 -652 406 150
C2 819 -1572 -956
O3 97 1097 448
C4 -2140 -3834 1015
C5 684 2134 -2881
B6 -3670 437 145
O7 3724 -65 2110
O8 202 -173 -1015
C9 2056 2205 3634
C10 370 -1797 -304
C11 -3565 932 -2389
O12 -277 -125 122
H13 105 86 12
H14 718 1954 -1501
H15 -382 -1166 1278
H16 -190 -156 -1026
H17 -376 36 236
H18 -723 -999 -435
H19 934 1286 385
H20 1815 1030 -502
H21 451 -1714 1475

**C=CO[C@H](/C=C\C(=C)C)C1CCC1**

Energy above the relaxed shape: 1158 meV

Positions:
C1 -0.879 -2.833 1.809
C2 -1.901 -1.976 1.837
O3 -1.963 -0.725 1.327
C4 -0.827 -0.251 0.599
C5 0.312 0.051 1.532
C6 1.484 -0.007 1.093
C7 2.283 -0.284 -0.025
C8 2.111 -1.454 -0.647
C9 3.227 0.760 -0.550
C10 -1.302 1.007 -0.094
C11 -0.401 1.633 -1.181
C12 -1.680 1.946 -1.990
C13 -2.418 0.876 -1.153
H14 0.081 -2.597 1.383
H15 -1.013 -3.801 2.264
H16 -2.843 -2.233 2.304
H17 -0.553 -0.997 -0.150
H18 -0.004 0.369 2.520
H19 2.288 0.427 2.024
H20 2.638 -1.673 -1.566
H21 1.459 -2.221 -0.254
H22 3.734 0.418 -1.450
H23 3.980 1.006 0.201
H24 2.690 1.682 -0.778
H25 -1.572 1.751 0.658
H26 0.240 2.463 -0.892
H27 0.202 0.869 -1.672
H28 -1.642 1.810 -3.068
H29 -2.052 2.945 -1.770
H30 -3.438 1.076 -0.839
H31 -2.377 -0.103 -1.631

Forces:
C1 18 -26 9
C2 -31 37 -9
O3 -149 -84 -14
C4 -673 146 178
C5 -5611 -439 83
C6 7856 2827 4886
C7 -169 -976 -2496
C8 382 -270 -499
C9 -62 116 236
C10 -24 -58 -29
C11 -25 8 11
C12 -7 -1 -5
C13 11 22 6
H14 -2 -6 -9
H15 -4 4 -3
H16 16 5 1
H17 18 -8 13
H18 376 -38 -58
H19 -1898 -1107 -2394
H20 134 -141 97
H21 -81 61 -61
H22 -60 -56 55
H23 -23 -11 10
H24 4 -8 3
H25 -13 14 8
H26 10 8 0
H27 7 -12 -12
H28 1 5 6
H29 4 -9 -2
H30 -10 2 -7
H31 6 -5 -5

**O=C(O)/C=N/CC1CC1**

Energy above the relaxed shape: 348 meV

Positions:
O1 -0.594 4.041 -0.476
C2 -0.992 2.969 -0.716
O3 -1.675 2.605 -1.848
C4 -0.638 1.764 0.151
N5 -1.044 0.588 -0.205
C6 -0.671 -0.504 0.687
C7 0.180 -1.472 -0.067
C8 1.672 -1.178 -0.141
C9 1.099 -2.328 0.663
H10 -1.801 1.702 -1.765
H11 -0.042 1.981 1.039
H12 -1.637 -0.965 0.902
H13 -0.203 -0.180 1.584
H14 -0.250 -1.872 -0.991
H15 2.188 -1.404 -1.082
H16 2.042 -0.341 0.374
H17 1.129 -2.225 1.747
H18 1.269 -3.346 0.285

Forces:
O1 401 2413 370
C2 -356 -3438 -1160
O3 824 3697 771
C4 -823 -799 -676
N5 829 1875 797
C6 -1342 -473 -1517
C7 -77 627 -1190
C8 -600 -1308 -981
C9 1112 -1149 565
H10 -536 -3199 131
H11 -79 -58 -34
H12 150 -198 391
H13 501 372 863
H14 25 220 482
H15 -295 56 524
H16 327 887 633
H17 20 -136 -300
H18 -78 611 331